## Computed electron affinities of radicals (isolated molecules, 298.15 K, ±0.02 eV)

radical: anion | electron affinity (eV)
- [O]C(=O)C(O)C(=O)OCC1CC1: O=C([O-])C(O)C(=O)OCC1CC1 | 4.196
- O=C(O)[C](O)C(=O)OCC1CC1: O=C(O)[C-](O)C(=O)OCC1CC1 | 2.681
- [NH]C1CC(=O)N(C(F)(F)F)C1: [NH-]C1CC(=O)N(C(F)(F)F)C1 | 1.724
- NC1[CH]C(=O)N(C(F)(F)F)C1: NC1[CH-]C(=O)N(C(F)(F)F)C1 | 2.328
- COC[N]C(=O)C(CO)CSC: COC[N-]C(=O)C(CO)CSC | 3.488
- COCNC(=O)[C](CO)CSC: COCNC(=O)[C-](CO)CSC | 2.128
- [C]#Cc1cocc1-c1ccccc1: [C-]#Cc1cocc1-c1ccccc1 | 3.223
- CC(O)C=C[S]: CC(O)C=C[S-] | 2.586
- CCC1[CH]C(=O)C=CC1: CCC1[CH-]C(=O)C=CC1 | 1.719
- [O]C(=O)CC=CC=NF: O=C([O-])CC=CC=NF | 3.954
- O=C(O)[CH]C=CC=NF: O=C(O)[CH-]C=CC=NF | 2.653